# Computed isomers (isolated molecules, 298.15 K)

## C11H20N4O4S (±0.3 kcal/mol)

isomer: relative enthalpy (kcal/mol)
C[C@@H]([C@H]1CCC[C@@H](O)C1)n1nnc(S(=O)(=O)CCO)n1: 0.0
C[C@@H]([C@H]1CCC[C@H](O)C1)n1nnc(S(=O)(=O)CCO)n1: 0.6
C[C@@H]([C@@H]1CCC[C@H](O)C1)n1nnc(S(=O)(=O)CCO)n1: 0.6
C[C@@H]([C@@H]1CCC[C@@H](O)C1)n1nnc(S(=O)(=O)CCO)n1: 0.7

## C7H15N3O (±0.2 kcal/mol)

NN[C@@H]1COC[C@H]2CCN[C@H]21: 0.0
NN[C@@H]1COC[C@@H]2CCN[C@@H]21: 0.6
NN[C@@H]1COC[C@H]2CCN[C@@H]21: 1.8
NN[C@@H]1COC[C@@H]2CCN[C@H]21: 1.8

## C7H15NO3S (±0.5 kcal/mol)

NS(=O)(=O)[C@@H]1CCC[C@H](CO)C1: 0.0
CC(=O)CNS(=O)(=O)CC(C)C: 6.9
CCN1CCO[C@@H](S(C)(=O)=O)C1: 29.2
CN(C)[C@@H]1CO[C@@H](S(C)(=O)=O)C1: 30.9
CO/C(CCCO)=N\C[S@@](C)=O: 37.7
CC(C)(C)[C@@H](CS(C)(=O)=O)N=O: 58.9

## C7H13NO2 (±0.2 kcal/mol)

OCC/C(=N/O)C1CCC1: 0.0
OCC/C(=N\O)C1CCC1: 0.4